Proton affinities of c1cc2c(c(OCc3ccc4ccccc4c3)c1)CCNC2 (calculated, isolated molecules, 298.15 K, ±0.7 kcal/mol)

ion formed: atom; proton affinity (kcal/mol)
- c1cc2c(c(OCc3ccc4ccccc4c3)c1)CC[NH2+]C2: N; 230.6
- c1cc2c(c([OH+]Cc3ccc4ccccc4c3)c1)CCNC2: O; 201.7